**Computed conformers (isolated molecules, atoms numbered as in the SMILES, hydrogens last, from a machine-learned potential, ±0.1 kcal/mol)**

CC(C)(C)C/C=N/CC(N)=O

conformer,shape,energy above the lowest (kcal/mol)
1,C1-C2-C5-C6 178°; C2-C5-C6-N7 107°; C6-N7-C8-C9 129°; N7-C8-C9-N10 12°; C8-C9-N10-H26 2°,0.00
2,C1-C2-C5-C6 -61°; C2-C5-C6-N7 -111°; C6-N7-C8-C9 135°; N7-C8-C9-N10 15°; C8-C9-N10-H26 -3°,0.22

CC(C)(C)C/C=N\CC(N)=O

conformer,shape,energy above the lowest (kcal/mol)
1,C1-C2-C5-C6 -175°; C2-C5-C6-N7 -109°; C6-N7-C8-C9 176°; N7-C8-C9-N10 1°; C8-C9-N10-H26 1°,0.00
2,C1-C2-C5-C6 56°; C2-C5-C6-N7 108°; C6-N7-C8-C9 -169°; N7-C8-C9-N10 -5°; C8-C9-N10-H26 179°,0.03
3,C1-C2-C5-C6 -180°; C2-C5-C6-N7 179°; C6-N7-C8-C9 -179°; N7-C8-C9-N10 0°; C8-C9-N10-H26 0°,0.26
4,C1-C2-C5-C6 65°; C2-C5-C6-N7 -100°; C6-N7-C8-C9 132°; N7-C8-C9-N10 14°; C8-C9-N10-H26 1°,0.31

CC(C)(C)C/C=N/CCO

conformer,shape,energy above the lowest (kcal/mol)
1,C1-C2-C5-C6 -63°; C2-C5-C6-N7 110°; C6-N7-C8-C9 129°; N7-C8-C9-O10 57°; C8-C9-O10-H27 -44°; hydrogen bond O10-H···N7 2.27 Å,0.00
2,C1-C2-C5-C6 60°; C2-C5-C6-N7 -113°; C6-N7-C8-C9 131°; N7-C8-C9-O10 58°; C8-C9-O10-H27 -45°; hydrogen bond O10-H···N7 2.29 Å,0.08
3,C1-C2-C5-C6 57°; C2-C5-C6-N7 108°; C6-N7-C8-C9 -134°; N7-C8-C9-O10 -58°; C8-C9-O10-H27 45°; hydrogen bond O10-H···N7 2.28 Å,0.10
4,C1-C2-C5-C6 -175°; C2-C5-C6-N7 -103°; C6-N7-C8-C9 -105°; N7-C8-C9-O10 68°; C8-C9-O10-H27 -173°,1.28

CC(C)(C)C/C=N/CCc1ccccc1

conformer,shape,energy above the lowest (kcal/mol)
1,C1-C2-C5-C6 49°; C2-C5-C6-N7 98°; C6-N7-C8-C9 111°; N7-C8-C9-C10 -67°; C8-C9-C10-C11 117°,0.00
2,C1-C2-C5-C6 -178°; C2-C5-C6-N7 122°; C6-N7-C8-C9 122°; N7-C8-C9-C10 -62°; C8-C9-C10-C11 113°,0.08
3,C1-C2-C5-C6 -174°; C2-C5-C6-N7 124°; C6-N7-C8-C9 123°; N7-C8-C9-C10 -63°; C8-C9-C10-C11 -69°,0.12
4,C1-C2-C5-C6 -178°; C2-C5-C6-N7 116°; C6-N7-C8-C9 -109°; N7-C8-C9-C10 67°; C8-C9-C10-C11 85°,0.87
5,C1-C2-C5-C6 -176°; C2-C5-C6-N7 -110°; C6-N7-C8-C9 110°; N7-C8-C9-C10 -65°; C8-C9-C10-C11 -84°,0.90

CC(C)(C)C/C=N\CCc1ccccc1

conformer,shape,energy above the lowest (kcal/mol)
1,C1-C2-C5-C6 -62°; C2-C5-C6-N7 -171°; C6-N7-C8-C9 109°; N7-C8-C9-C10 -68°; C8-C9-C10-C11 91°,0.00
2,C1-C2-C5-C6 55°; C2-C5-C6-N7 105°; C6-N7-C8-C9 103°; N7-C8-C9-C10 -71°; C8-C9-C10-C11 -86°,0.19
3,C1-C2-C5-C6 -66°; C2-C5-C6-N7 111°; C6-N7-C8-C9 -140°; N7-C8-C9-C10 68°; C8-C9-C10-C11 91°,0.25
4,C1-C2-C5-C6 178°; C2-C5-C6-N7 109°; C6-N7-C8-C9 91°; N7-C8-C9-C10 178°; C8-C9-C10-C11 -97°,1.89

CC(C)(C)C/C=N\CCl

conformer,shape,energy above the lowest (kcal/mol)
1,C1-C2-C5-C6 57°; C2-C5-C6-N7 113°; C6-N7-C8-Cl9 78°,0.00
2,C1-C2-C5-C6 57°; C2-C5-C6-N7 -135°; C6-N7-C8-Cl9 79°,0.12
3,C1-C2-C5-C6 56°; C2-C5-C6-N7 107°; C6-N7-C8-Cl9 -156°,0.98
4,C1-C2-C5-C6 177°; C2-C5-C6-N7 109°; C6-N7-C8-Cl9 -171°,1.02